Calculated enthalpies of homolysis (isolated molecules, 298.15 K, machine-learned potential, ±2 kJ/mol)

**CS(=O)(=O)N1CCC(C(=O)O)CC1=O**

bond: radicals formed | enthalpy of homolysis (kJ/mol)
O-H: CS(=O)(=O)N1CCC(C([O])=O)CC1=O + hydrogen atom ([H]) | 464
C-O: CS(=O)(=O)N1CCC([C]=O)CC1=O + hydroxyl radical ([OH]) | 462
C-H: [CH2]S(=O)(=O)N1CCC(C(=O)O)CC1=O + hydrogen atom ([H]) | 437
C-H: CS(=O)(=O)N1C[CH]C(C(=O)O)CC1=O + hydrogen atom ([H]) | 420
C-H: CS(=O)(=O)N1CCC(C(=O)O)[CH]C1=O + hydrogen atom ([H]) | 395
C-H: CS(=O)(=O)N1[CH]CC(C(=O)O)CC1=O + hydrogen atom ([H]) | 391
C-H: CS(=O)(=O)N1CC[C](C(=O)O)CC1=O + hydrogen atom ([H]) | 379
C-C: CS(=O)(=O)N1CC[CH]CC1=O + O=[C]O | 377
C-S: methyl radical ([CH3]) + O=C(O)C1CCN([S](=O)=O)C(=O)C1 | 321
N-S: C[S](=O)=O + O=C1CC(C(=O)O)CC[N]1 | 317

**CS(=O)(=O)N1CCC(C(F)(F)F)CC1=O**

C-F: CS(=O)(=O)N1CCC([C](F)F)CC1=O + fluorine atom ([F]) | 534
C-H: [CH2]S(=O)(=O)N1CCC(C(F)(F)F)CC1=O + hydrogen atom ([H]) | 436
C-H: CS(=O)(=O)N1C[CH]C(C(F)(F)F)CC1=O + hydrogen atom ([H]) | 419
C-H: CS(=O)(=O)N1CC[C](C(F)(F)F)CC1=O + hydrogen atom ([H]) | 414
C-C: CS(=O)(=O)N1CC[CH]CC1=O + F[C](F)F | 409
C-H: CS(=O)(=O)N1CCC(C(F)(F)F)[CH]C1=O + hydrogen atom ([H]) | 394
C-H: CS(=O)(=O)N1[CH]CC(C(F)(F)F)CC1=O + hydrogen atom ([H]) | 394
C-S: methyl radical ([CH3]) + O=C1CC(C(F)(F)F)CCN1[S](=O)=O | 320
N-S: C[S](=O)=O + O=C1CC(C(F)(F)F)CC[N]1 | 314

**CS(=O)(=O)N1CCC(C(N)=O)CC1=O**

N-H: CS(=O)(=O)N1CCC(C([NH])=O)CC1=O + hydrogen atom ([H]) | 472
C-H: [CH2]S(=O)(=O)N1CCC(C(N)=O)CC1=O + hydrogen atom ([H]) | 438
C-N: CS(=O)(=O)N1CCC([C]=O)CC1=O + amino radical ([NH2]) | 421
C-H: CS(=O)(=O)N1C[CH]C(C(N)=O)CC1=O + hydrogen atom ([H]) | 414
C-H: CS(=O)(=O)N1CCC(C(N)=O)[CH]C1=O + hydrogen atom ([H]) | 397
C-H: CS(=O)(=O)N1[CH]CC(C(N)=O)CC1=O + hydrogen atom ([H]) | 393
C-H: CS(=O)(=O)N1CC[C](C(N)=O)CC1=O + hydrogen atom ([H]) | 388
C-C: CS(=O)(=O)N1CC[CH]CC1=O + N[C]=O | 358
C-S: methyl radical ([CH3]) + NC(=O)C1CCN([S](=O)=O)C(=O)C1 | 321
N-S: C[S](=O)=O + NC(=O)C1CC[N]C(=O)C1 | 314

**CS(=O)(=O)N1CCC(CN)CC1=O**

C-H: [CH2]S(=O)(=O)N1CCC(CN)CC1=O + hydrogen atom ([H]) | 436
N-H: CS(=O)(=O)N1CCC(C[NH])CC1=O + hydrogen atom ([H]) | 416
C-H: CS(=O)(=O)N1C[CH]C(CN)CC1=O + hydrogen atom ([H]) | 413
C-H: CS(=O)(=O)N1CC[C](CN)CC1=O + hydrogen atom ([H]) | 406
C-H: CS(=O)(=O)N1[CH]CC(CN)CC1=O + hydrogen atom ([H]) | 393
C-H: CS(=O)(=O)N1CCC(CN)[CH]C1=O + hydrogen atom ([H]) | 390
C-H: CS(=O)(=O)N1CCC([CH]N)CC1=O + hydrogen atom ([H]) | 386
C-N: [CH2]C1CCN(S(C)(=O)=O)C(=O)C1 + amino radical ([NH2]) | 361
C-C: CS(=O)(=O)N1CC[CH]CC1=O + [CH2]N | 339
C-S: methyl radical ([CH3]) + NCC1CCN([S](=O)=O)C(=O)C1 | 317
N-S: C[S](=O)=O + NCC1CC[N]C(=O)C1 | 314

**CS(=O)(=O)N1CCC(CO)CC1=O**

O-H: CS(=O)(=O)N1CCC(C[O])CC1=O + hydrogen atom ([H]) | 441
C-H: [CH2]S(=O)(=O)N1CCC(CO)CC1=O + hydrogen atom ([H]) | 436
C-H: CS(=O)(=O)N1C[CH]C(CO)CC1=O + hydrogen atom ([H]) | 417
C-H: CS(=O)(=O)N1CC[C](CO)CC1=O + hydrogen atom ([H]) | 410
C-H: CS(=O)(=O)N1CCC([CH]O)CC1=O + hydrogen atom ([H]) | 398
C-O: [CH2]C1CCN(S(C)(=O)=O)C(=O)C1 + hydroxyl radical ([OH]) | 396
C-H: CS(=O)(=O)N1[CH]CC(CO)CC1=O + hydrogen atom ([H]) | 395
C-H: CS(=O)(=O)N1CCC(CO)[CH]C1=O + hydrogen atom ([H]) | 390
C-C: CS(=O)(=O)N1CC[CH]CC1=O + [CH2]O | 356
C-S: methyl radical ([CH3]) + O=C1CC(CO)CCN1[S](=O)=O | 318
N-S: C[S](=O)=O + O=C1CC(CO)CC[N]1 | 314

**CS(=O)(=O)N1CCC(Cl)CC1=O**

C-H: [CH2]S(=O)(=O)N1CCC(Cl)CC1=O + hydrogen atom ([H]) | 436
C-H: CS(=O)(=O)N1C[CH]C(Cl)CC1=O + hydrogen atom ([H]) | 415
C-H: CS(=O)(=O)N1CC[C](Cl)CC1=O + hydrogen atom ([H]) | 405
C-H: CS(=O)(=O)N1[CH]CC(Cl)CC1=O + hydrogen atom ([H]) | 394
C-H: CS(=O)(=O)N1CCC(Cl)[CH]C1=O + hydrogen atom ([H]) | 394
C-Cl: CS(=O)(=O)N1CC[CH]CC1=O + chlorine atom ([Cl]) | 349
C-S: methyl radical ([CH3]) + O=C1CC(Cl)CCN1[S](=O)=O | 320
N-S: C[S](=O)=O + O=C1CC(Cl)CC[N]1 | 316